Geometry (calculated, gas phase, Å, at the energy minimum):

40
C12H19N5O4
H 1.12 -0.74 2.10
H -1.66 1.86 1.91
H 0.79 2.22 -2.22
C -0.79 -0.23 0.27
C -1.97 0.85 2.20
H -2.93 0.66 1.72
H -3.61 -3.42 -1.02
C -2.88 -3.27 -1.81
N 0.19 -0.01 5.03
H -2.72 -3.97 -3.62
C 0.43 0.05 2.42
O 1.42 2.82 -1.79
C -0.91 -1.28 -0.61
C -0.95 -0.18 1.75
C 3.38 2.58 -0.44
C 2.12 1.26 1.15
H -0.73 -3.39 -2.05
O 2.61 0.22 0.76
C 2.65 2.10 -1.68
C 0.32 -0.00 3.88
H -3.01 -2.25 -2.19
H 2.45 1.03 -1.60
H 3.67 3.62 -0.55
N -0.36 0.55 -1.80
H 3.28 2.28 -2.56
H -0.21 1.76 -0.20
C -1.48 -3.47 -1.26
H -1.28 -1.18 2.06
C -0.63 -0.75 -1.89
O -3.17 -4.23 -2.81
H 4.28 1.98 -0.30
N 1.03 1.30 2.00
O -1.21 -2.55 -0.21
N -0.47 0.84 -0.50
N 2.56 2.50 0.76
H 1.88 3.23 0.83
H -1.41 -4.46 -0.81
H -2.11 0.83 3.28
H -0.62 -1.24 -2.85
H 0.95 2.09 2.62

Structure: C[C@@H](c1[nH]ncc1OCCO)[C@H](C#N)NC(=O)NCCO

19
C8H10O
H 0.46 -1.83 -3.09
H 1.97 -0.99 -2.89
H 0.48 -0.92 0.33
H 0.17 0.93 2.15
C -0.81 1.01 1.68
C 1.11 -1.39 -2.34
H -1.70 2.19 3.25
H -1.34 0.09 1.93
H 0.03 0.53 -2.32
O -0.99 1.91 -0.53
H -2.54 2.30 1.70
C -0.59 1.01 0.18
C 1.58 -2.44 -1.43
C 0.39 -0.26 -1.67
C 0.14 -0.16 -0.36
H 2.30 -4.06 -0.02
C 1.96 -3.30 -0.67
H -1.02 3.15 1.93
C -1.57 2.23 2.17

Structure: C#CC/C=C/C(=O)CC

19
C8H10O
H -4.26 -0.67 -0.80
H -3.43 0.88 -0.68
H 1.46 1.72 0.13
O -0.68 0.74 -0.90
H -0.13 -1.56 1.39
C 4.61 1.14 0.42
H -2.56 -0.74 1.05
C -3.30 -0.18 -0.91
H 5.64 1.27 0.61
C 0.16 -0.74 0.74
C 3.43 0.99 0.20
H 1.84 0.59 -1.12
C -0.90 -0.18 -0.13
H 2.11 -0.81 1.45
H -2.15 -1.88 -0.21
H -3.00 -0.25 -1.95
C 1.43 -0.32 0.77
C -2.27 -0.81 -0.00
C 2.01 0.80 -0.06

Structure: C#CC/C=C\C(=O)CC

23
C6H15NO
H 1.21 -1.58 -2.20
O 1.94 0.28 -0.53
H 0.59 -2.72 -0.99
C -0.40 -0.18 -0.54
H -1.29 3.04 -0.19
N -0.64 1.09 0.16
H -2.53 0.63 1.01
H 1.00 -0.30 1.88
H 1.58 1.07 -0.10
H -0.51 2.26 -1.57
H -2.17 1.82 -1.13
H 0.41 -1.93 1.49
C 0.99 -0.74 -0.23
H -1.58 1.86 1.85
H -0.44 0.00 -1.62
C 1.14 -1.16 1.22
H -1.18 -0.92 -0.30
C -1.52 0.92 1.31
C -1.19 2.10 -0.73
H 2.30 -2.26 -0.98
H 2.14 -1.56 1.38
H -1.12 0.16 1.98
C 1.29 -1.90 -1.16

Structure: CN(C)CC(C)(C)O

54
C18H30FNO3S
H 0.20 0.64 -2.06
H -2.34 -0.85 -4.65
H 1.60 0.53 3.02
C 3.25 -1.99 -2.17
C -0.96 -0.10 0.28
H 3.40 2.12 2.05
C -3.23 -0.03 1.00
F 1.49 4.74 2.67
H 1.18 -1.65 -3.59
C 0.83 1.28 2.75
H 3.35 4.25 3.24
H 3.46 -2.60 -1.30
H -0.28 0.60 -0.19
C 2.58 2.82 1.83
H 3.08 -2.62 -3.04
C 1.31 2.03 1.52
H 0.51 2.72 1.21
H -0.32 0.15 -3.67
H -2.15 -0.23 -2.15
N 1.09 -1.07 -2.78
C 2.41 3.74 3.01
O -0.40 0.60 2.55
H 0.29 1.66 4.79
H -4.05 0.67 1.09
H 4.12 -1.36 -2.35
C -1.63 -2.13 -2.98
C -3.05 -2.47 -3.32
C -1.31 -0.94 -2.10
C 0.62 2.22 3.91
H 1.50 1.35 0.70
C -2.16 -1.88 -4.37
C -0.08 -0.22 -2.67
H 1.70 3.73 5.03
H -3.83 -1.84 -2.91
H -0.92 -1.29 2.10
O -2.17 0.65 0.38
H -1.97 -2.66 0.87
H -1.82 -2.52 -5.17
H 2.67 2.33 4.58
H -2.94 -0.38 1.99
C 2.08 -1.09 -1.86
S -3.84 -1.42 0.02
C 1.89 3.01 4.23
H 0.65 -0.81 1.46
H -0.19 2.91 3.65
C -1.12 -1.34 -0.62
H -0.96 -2.97 -2.88
H -2.38 -3.10 -0.78
C -0.37 -0.47 1.64
H -3.32 -3.52 -3.41
O 2.04 -0.43 -0.83
C -2.23 -2.26 -0.11
H 2.89 3.40 0.96
H -0.18 -1.90 -0.55

Structure: CC(=O)NC[C@@H](C1CC1)[C@@H]1CSCO[C@H]1CO[C@H]1CC[C@@H](F)CC1